Computed bonds broken and formed (isolated molecules, 298.15 K, bond dissociation enthalpies in kcal/mol, from a machine-learned potential, ±0.5 kcal/mol):

OCC1CCCC(CO)C1 + N (ammonia) → NCO + OCC1CCCCC1 (hydroxymethylcyclohexane)
Broken: C-C in OCC1CCCC(CO)C1 86.0, N-H in N (ammonia) 107.2
Formed: C-N in NCO 88.1, C-H in OCC1CCCCC1 (hydroxymethylcyclohexane) 99.0
ΔH = 193.2 - 187.1 = 6.1 kcal/mol

OCC1CCCC(F)C1 + ClCl (chlorine) → OCCl + FC1CCCC(Cl)C1
Broken: C-C in OCC1CCCC(F)C1 85.8, Cl-Cl in ClCl (chlorine) 57.8
Formed: C-Cl in OCCl 83.2, C-Cl in FC1CCCC(Cl)C1 85.5
ΔH = 143.6 - 168.7 = -25.1 kcal/mol